# Reaction thermochemistry, computed (isolated molecules, 298.15 K, ±0.6 kcal/mol)

reaction	type	reaction enthalpy (kcal/mol)	Gibbs energy of reaction (kcal/mol)
C#Cn1ccc(N)c1 + [H][H] (hydrogen) ⇌ C=Cn1ccc(N)c1	hydrogenation of the C#C bond to C=C	-49.5	-40.6
C#Cn1ccc(N)c1 + ClCl (chlorine) ⇌ C#Cn1cc(N)c(Cl)c1 + Cl (hydrogen chloride)	chlorination of the aromatic ring	-27.7	-27.2
C#Cn1ccc(N)c1 + O[N+](=O)[O-] (nitric acid) ⇌ C#Cn1ccc(N)c1[N+](=O)[O-] + O (water)	nitration of the aromatic ring with nitric acid	-31.2	-29.2
C#Cn1ccc(N)c1 + O[N+](=O)[O-] (nitric acid) ⇌ C#Cn1cc(N)cc1[N+](=O)[O-] + O (water)	nitration of the aromatic ring with nitric acid	-25.0	-23.6
C#Cn1ccc(N)c1 + ClCl (chlorine) ⇌ C#Cn1cc(N)cc1Cl + Cl (hydrogen chloride)	chlorination of the aromatic ring	-26.0	-25.6